## Bond strengths (computed, gas phase, 298.15 K, from a machine-learned potential, ±1.9 kJ/mol)

### CS(=O)C(CO)CO

bond: radicals formed | bond dissociation enthalpy (kJ/mol)
O-H: CS(=O)C(C[O])CO + hydrogen atom, [H] | 445
C-H: [CH2]S(=O)C(CO)CO + hydrogen atom, [H] | 421
C-H: CS(=O)[C](CO)CO + hydrogen atom, [H] | 411
C-H: CS(=O)C([CH]O)CO + hydrogen atom, [H] | 390
C-O: [CH2]C(CO)S(C)=O + hydroxyl radical, [OH] | 388
C-C: CS(=O)[CH]CO + [CH2]O | 359
C-S: C[S]=O + OC[CH]CO | 236
C-S: methyl radical, [CH3] + O=[S]C(CO)CO | 231

### N#CCC(CO)CO

C-C: [C]#N + [CH2]C(CO)CO | 511
O-H: N#CCC(C[O])CO + hydrogen atom, [H] | 447
C-H: N#CC[C](CO)CO + hydrogen atom, [H] | 420
C-H: N#CCC([CH]O)CO + hydrogen atom, [H] | 403
C-O: [CH2]C(CO)CC#N + hydroxyl radical, [OH] | 401
C-H: N#C[CH]C(CO)CO + hydrogen atom, [H] | 393
C-C: N#CC[CH]CO + [CH2]O | 374
C-C: [CH2]C#N + OC[CH]CO | 355

### NC(=O)C(CO)CO

N-H: [NH]C(=O)C(CO)CO + hydrogen atom, [H] | 472
O-H: NC(=O)C(C[O])CO + hydrogen atom, [H] | 439
C-N: amino radical, [NH2] + O=[C]C(CO)CO | 423
C-O: [CH2]C(CO)C(N)=O + hydroxyl radical, [OH] | 401
C-H: NC(=O)C([CH]O)CO + hydrogen atom, [H] | 398
C-H: NC(=O)[C](CO)CO + hydrogen atom, [H] | 398
C-C: N[C]=O + OC[CH]CO | 379
C-C: NC(=O)[CH]CO + [CH2]O | 351

### NC(CO)CO

O-H: NC(C[O])CO + hydrogen atom, [H] | 437
N-H: [NH]C(CO)CO + hydrogen atom, [H] | 424
C-O: [CH2]C(N)CO + hydroxyl radical, [OH] | 397
C-H: NC([CH]O)CO + hydrogen atom, [H] | 391
C-H: N[C](CO)CO + hydrogen atom, [H] | 385
C-N: amino radical, [NH2] + OC[CH]CO | 374
C-C: N[CH]CO + [CH2]O | 343